Molecules relaxed and distorted, calculated positions (Å). Atoms in the order of the SMILES, hydrogens last

# C#CC[C@H](C=C)N/C=C\O

Relaxed:
atom	x (Å)	y (Å)	z (Å)
C1	-0.787	-0.016	3.114
C2	-0.854	0.599	2.079
C3	-0.890	1.294	0.796
C4	-0.581	0.342	-0.382
C5	-1.703	-0.637	-0.567
C6	-1.569	-1.954	-0.705
N7	0.702	-0.341	-0.249
C8	1.834	0.533	-0.211
C9	2.619	0.578	-1.291
O10	2.397	-0.171	-2.392
H11	-0.745	-0.543	4.035
H12	-0.157	2.102	0.803
H13	-1.869	1.750	0.646
H14	-0.515	0.969	-1.275
H15	-2.696	-0.201	-0.576
H16	-2.435	-2.587	-0.828
H17	-0.596	-2.425	-0.707
H18	0.672	-0.921	0.582
H19	2.053	1.140	0.659
H20	3.487	1.214	-1.366
H21	1.633	-0.725	-2.163

0.519 eV higher:
atom	x (Å)	y (Å)	z (Å)
C1	-0.787	-0.016	3.114
C2	-0.854	0.599	2.079
C3	-0.890	1.294	0.796
C4	-0.581	0.342	-0.382
C5	-1.703	-0.637	-0.567
C6	-1.569	-1.954	-0.705
N7	0.702	-0.341	-0.249
C8	1.834	0.533	-0.211
C9	2.619	0.578	-1.291
O10	2.397	-0.171	-2.392
H11	-0.745	-0.543	4.035
H12	-0.157	2.102	0.803
H13	-2.066	1.840	0.616
H14	-0.515	0.969	-1.275
H15	-2.696	-0.201	-0.576
H16	-2.435	-2.587	-0.828
H17	-0.596	-2.425	-0.707
H18	0.672	-0.921	0.582
H19	2.053	1.140	0.659
H20	3.487	1.214	-1.366
H21	1.633	-0.725	-2.163

# C=C(C)C(=O)CCC(=O)CCl

Relaxed:
atom	x (Å)	y (Å)	z (Å)
C1	-2.774	-1.098	0.127
C2	-2.134	0.075	0.058
C3	-2.831	1.378	-0.175
C4	-0.654	0.146	0.201
O5	-0.090	1.222	0.109
C6	0.148	-1.114	0.458
C7	1.620	-0.782	0.611
C8	2.175	-0.216	-0.677
O9	1.805	-0.604	-1.761
C10	3.208	0.885	-0.585
Cl11	4.495	0.472	0.579
H12	-3.848	-1.151	0.014
H13	-2.251	-2.029	0.288
H14	-3.904	1.227	-0.269
H15	-2.639	2.068	0.645
H16	-2.456	1.855	-1.079
H17	-0.232	-1.608	1.353
H18	-0.001	-1.799	-0.379
H19	2.189	-1.684	0.846
H20	1.784	-0.077	1.424
H21	3.662	1.043	-1.556
H22	2.724	1.792	-0.232

3.690 eV higher:
atom	x (Å)	y (Å)	z (Å)
C1	-2.805	-1.124	0.037
C2	-2.070	0.100	0.038
C3	-2.938	1.334	-0.099
C4	-0.606	0.115	0.206
O5	-0.061	1.192	0.010
C6	0.121	-1.167	0.422
C7	1.707	-0.763	0.650
C8	2.214	-0.244	-0.686
O9	1.892	-0.597	-1.775
C10	3.253	0.786	-0.581
Cl11	4.395	0.412	0.502
H12	-3.851	-1.190	-0.026
H13	-2.285	-1.900	0.174
H14	-3.847	1.269	-0.217
H15	-2.732	2.114	0.528
H16	-2.361	1.769	-1.238
H17	-0.321	-1.567	1.435
H18	0.030	-1.900	-0.290
H19	2.297	-1.649	0.687
H20	1.784	-0.006	1.462
H21	3.719	0.998	-1.575
H22	2.610	1.728	-0.267